Calculated effects of one substituent (isolated molecules, 298.15 K, from a machine-learned potential, ±0.6 kcal/mol):

**Bond dissociation enthalpy**

substituent: molecule | product | bond dissociation enthalpy (kcal/mol)
bromo: CC(CCBr)C1CC1 | CC([CH]CBr)C1CC1 + [H] | 96.2
methylsulfonyl: CC(CCS(C)(=O)=O)C1CC1 | CC([CH]CS(C)(=O)=O)C1CC1 + [H] | 97.2
tert-butyl: CC(CCC(C)(C)C)C1CC1 | CC([CH]CC(C)(C)C)C1CC1 + [H] | 98.2
benzyl: CC(CCCc1ccccc1)C1CC1 | CC([CH]CCc1ccccc1)C1CC1 + [H] | 98.3
dimethylamino: CC(CCN(C)C)C1CC1 | CC([CH]CN(C)C)C1CC1 + [H] | 98.6
H: CCC(C)C1CC1 | C[CH]C(C)C1CC1 + [H] | 98.8
acetamido: CC(=O)NCCC(C)C1CC1 | CC(=O)NC[CH]C(C)C1CC1 + [H] | 98.8
aminomethyl: CC(CCCN)C1CC1 | CC([CH]CCN)C1CC1 + [H] | 98.9
ethyl: CCCCC(C)C1CC1 | CCC[CH]C(C)C1CC1 + [H] | 99.0
hydroxymethyl: CC(CCCO)C1CC1 | CC([CH]CCO)C1CC1 + [H] | 99.0
phenyl: CC(CCc1ccccc1)C1CC1 | CC([CH]Cc1ccccc1)C1CC1 + [H] | 99.0
cyclopropyl: CC(CCC1CC1)C1CC1 | CC([CH]CC1CC1)C1CC1 + [H] | 99.2
hydroxy: CC(CCO)C1CC1 | CC([CH]CO)C1CC1 + [H] | 99.3
formyl: CC(CCC=O)C1CC1 | CC([CH]CC=O)C1CC1 + [H] | 99.3
acetyl: CC(=O)CCC(C)C1CC1 | CC(=O)C[CH]C(C)C1CC1 + [H] | 99.5
trifluoromethyl: CC(CCC(F)(F)F)C1CC1 | CC([CH]CC(F)(F)F)C1CC1 + [H] | 99.7
nitro: CC(CC[N+](=O)[O-])C1CC1 | CC([CH]C[N+](=O)[O-])C1CC1 + [H] | 99.8
carboxy: CC(CCC(=O)O)C1CC1 | CC([CH]CC(=O)O)C1CC1 + [H] | 99.8
methoxy: COCCC(C)C1CC1 | COC[CH]C(C)C1CC1 + [H] | 100.1
fluoro: CC(CCF)C1CC1 | CC([CH]CF)C1CC1 + [H] | 100.1

fluoro: CC(=O)NCCc1cccc(F)c1 | [CH2]NC(C)=O + [CH2]c1cccc(F)c1 | 72.5
H: CC(=O)NCCc1ccccc1 | [CH2]NC(C)=O + [CH2]c1ccccc1 | 72.5
methyl: CC(=O)NCCc1cccc(C)c1 | [CH2]NC(C)=O + [CH2]c1cccc(C)c1 | 72.6
methoxy: COc1cccc(CCNC(C)=O)c1 | [CH2]c1cccc(OC)c1 + [CH2]NC(C)=O | 72.7
formyl: CC(=O)NCCc1cccc(C=O)c1 | [CH2]NC(C)=O + [CH2]c1cccc(C=O)c1 | 72.7
chloro: CC(=O)NCCc1cccc(Cl)c1 | [CH2]NC(C)=O + [CH2]c1cccc(Cl)c1 | 72.7
mercapto: CC(=O)NCCc1cccc(S)c1 | [CH2]NC(C)=O + [CH2]c1cccc(S)c1 | 72.8
bromo: CC(=O)NCCc1cccc(Br)c1 | [CH2]NC(C)=O + [CH2]c1cccc(Br)c1 | 72.8
cyano: CC(=O)NCCc1cccc(C#N)c1 | [CH2]NC(C)=O + [CH2]c1cccc(C#N)c1 | 72.8
ethynyl: C#Cc1cccc(CCNC(C)=O)c1 | C#Cc1cccc([CH2])c1 + [CH2]NC(C)=O | 72.9
vinyl: C=Cc1cccc(CCNC(C)=O)c1 | [CH2]c1cccc(C=C)c1 + [CH2]NC(C)=O | 72.9
amino: CC(=O)NCCc1cccc(N)c1 | [CH2]NC(C)=O + [CH2]c1cccc(N)c1 | 73.0
isopropyl: CC(=O)NCCc1cccc(C(C)C)c1 | [CH2]NC(C)=O + [CH2]c1cccc(C(C)C)c1 | 73.0
tert-butyl: CC(=O)NCCc1cccc(C(C)(C)C)c1 | [CH2]NC(C)=O + [CH2]c1cccc(C(C)(C)C)c1 | 73.1
nitro: CC(=O)NCCc1cccc([N+](=O)[O-])c1 | [CH2]NC(C)=O + [CH2]c1cccc([N+](=O)[O-])c1 | 73.1
methoxycarbonyl: COC(=O)c1cccc(CCNC(C)=O)c1 | [CH2]c1cccc(C(=O)OC)c1 + [CH2]NC(C)=O | 73.3
dimethylamino: CC(=O)NCCc1cccc(N(C)C)c1 | [CH2]NC(C)=O + [CH2]c1cccc(N(C)C)c1 | 73.4
aminomethyl: CC(=O)NCCc1cccc(CN)c1 | [CH2]NC(C)=O + [CH2]c1cccc(CN)c1 | 73.4
methylsulfonyl: CC(=O)NCCc1cccc(S(C)(=O)=O)c1 | [CH2]NC(C)=O + [CH2]c1cccc(S(C)(=O)=O)c1 | 74.4
carbamoyl: CC(=O)NCCc1cccc(C(N)=O)c1 | [CH2]NC(C)=O + [CH2]c1cccc(C(N)=O)c1 | 76.1

**Exchange of bromine for amino with N**

substituent: molecule | product | reaction enthalpy (kcal/mol)
propynyl: CC#CCC(Br)CCO | CC#CCC(N)CCO + Br | 1.5
fluoro: OCCC(Br)CF | NC(CF)CCO + Br | 2.0
4-methoxyphenyl: COc1ccc(CC(Br)CCO)cc1 | COc1ccc(CC(N)CCO)cc1 + Br | 3.1
4-(trifluoromethyl)phenyl: OCCC(Br)Cc1ccc(C(F)(F)F)cc1 | NC(CCO)Cc1ccc(C(F)(F)F)cc1 + Br | 3.2
H: CC(Br)CCO | CC(N)CCO + Br | 3.4
cyclopropyl: OCCC(Br)CC1CC1 | NC(CCO)CC1CC1 + Br | 3.7
tert-butyl: CC(C)(C)CC(Br)CCO | CC(C)(C)CC(N)CCO + Br | 4.0
benzyl: OCCC(Br)CCc1ccccc1 | NC(CCO)CCc1ccccc1 + Br | 4.6
ethyl: CCCC(Br)CCO | CCCC(N)CCO + Br | 5.1